Isomers (computed, isolated molecules, 298.15 K, machine-learned potential, ±3 kJ/mol)

**C8H15N5O**

isomer	ΔH relative to the lowest isomer listed (kJ/mol)
C1CC[C@H](CCc2nnon2)NNC1	321
CCN1C[C@H](OC)c2c1n[nH]c2NN	225
NNc1cc(O[C@H]2CCCCN2)[nH]n1	147
C1COCN(CCCc2nnn[nH]2)C1	140
CO[C@H]1C[C@@H]([C@@H](C)n2ncnn2)CN1	135
CC(=O)c1nnnn1C(C)(C)CCN	96
CC(=O)Nc1[nH]nnc1NC(C)(C)C	0

**C16H18N4O4**

isomer	ΔH relative to the lowest isomer listed (kJ/mol)
O=C(O[C@H]1CCN1)[C@H]1CCO[C@]2(C#Cc3ccnnc3)CNO[C@H]12	201
C=C(CN)c1cc(C(=O)O[C@H](N)c2ccn(C)c2)ccc1[N+](=O)[O-]	0

**C10H12O2**

isomer	ΔH relative to the lowest isomer listed (kJ/mol)
C#CCC[C@H](CC#C)OC(C)=O	335
CC#CC[C@H](C#CC)OC(C)=O	321
O=C(CC1CCC1)c1ccco1	183
CC(C)CC(=C=O)c1ccco1	173
O[C@H](C[C@H]1CO1)c1ccccc1	165
COCC(=O)c1ccc(C)cc1	98
CCC(=O)COc1ccccc1	86
Cc1ccc(C[C@H](O)C=O)cc1	62
O=C(CCO)Cc1ccccc1	52
Cc1ccc(CC(=O)CO)cc1	47
Cc1ccc(C(=O)CCO)cc1	36
CC(=O)OCc1ccc(C)cc1	0